Conformers, computed (gas phase, atoms numbered as in the SMILES, hydrogens last, ±0.1 kcal/mol):

CC(=O)Cc1nccc(C(C)C)n1:

| conformer | shape | relative energy (kcal/mol) |
| --- | --- | --- |
| 1 | C1-C2-C4-C5 34°; C2-C4-C5-N6 -100°; C8-C9-C10-C11 120° | 0.00 |
| 2 | C1-C2-C4-C5 -177°; C2-C4-C5-N6 90°; C8-C9-C10-C11 -117° | 0.06 |
| 3 | C1-C2-C4-C5 174°; C2-C4-C5-N6 95°; C8-C9-C10-C11 -118° | 0.08 |
| 4 | C1-C2-C4-C5 34°; C2-C4-C5-N6 79°; C8-C9-C10-C11 -115° | 0.13 |
| 5 | C1-C2-C4-C5 79°; C2-C4-C5-N6 -82°; C8-C9-C10-C11 119° | 0.40 |

O=C(CO[C@@H]1NCN[C@@H]2CC[C@@]21B(O)O)[C@@H]1CSCN1:

| conformer | shape | relative energy (kcal/mol) |
| --- | --- | --- |
| 1 | O1-C2-C3-O4 -2°; C2-C3-O4-C5 -79°; C3-O4-C5-N6 -65°; C11-C12-B13-O14 50°; C12-B13-O14-H33 -180°; hydrogen bond O15-H···O1 1.91 Å | 0.00 |
| 2 | O1-C2-C3-O4 -5°; C2-C3-O4-C5 -75°; C3-O4-C5-N6 -85°; C11-C12-B13-O14 -166°; C12-B13-O14-H33 1°; hydrogen bond N8-H···O4 2.30 Å; hydrogen bond O14-H···N6 1.96 Å | 1.90 |
| 3 | O1-C2-C3-O4 158°; C2-C3-O4-C5 170°; C3-O4-C5-N6 -81°; C11-C12-B13-O14 95°; C12-B13-O14-H33 -177° | 8.01 |
| 4 | O1-C2-C3-O4 -154°; C2-C3-O4-C5 -160°; C3-O4-C5-N6 -67°; C11-C12-B13-O14 118°; C12-B13-O14-H33 -1° | 9.73 |
| 5 | O1-C2-C3-O4 -8°; C2-C3-O4-C5 171°; C3-O4-C5-N6 -121°; C11-C12-B13-O14 103°; C12-B13-O14-H33 -179°; hydrogen bond N8-H···O4 2.27 Å | 10.30 |

O=C(CO[C@@H]1NCN[C@H]2CC[C@@]21B(O)O)[C@@H]1CSCN1:

| conformer | shape | relative energy (kcal/mol) |
| --- | --- | --- |
| 1 | O1-C2-C3-O4 43°; C2-C3-O4-C5 84°; C3-O4-C5-N6 -60°; C11-C12-B13-O14 117°; C12-B13-O14-H33 0°; O4 on C5 axial; C10 on C9 equatorial; C11 on C12 equatorial; B13 on C12 axial; hydrogen bond O14-H···N8 1.83 Å | 0.00 |
| 2 | O1-C2-C3-O4 131°; C2-C3-O4-C5 171°; C3-O4-C5-N6 -66°; C11-C12-B13-O14 -64°; C12-B13-O14-H33 -178°; O4 on C5 axial; C10 on C9 equatorial; C11 on C12 equatorial; B13 on C12 axial; hydrogen bond O15-H···N8 1.83 Å | 1.11 |
| 3 | O1-C2-C3-O4 129°; C2-C3-O4-C5 -160°; C3-O4-C5-N6 -64°; C11-C12-B13-O14 -152°; C12-B13-O14-H33 177°; O4 on C5 axial; C10 on C9 equatorial; C11 on C12 equatorial; B13 on C12 axial; hydrogen bond N6-H···O14 2.24 Å | 8.39 |
| 4 | O1-C2-C3-O4 21°; C2-C3-O4-C5 94°; C3-O4-C5-N6 -59°; C11-C12-B13-O14 -168°; C12-B13-O14-H33 176°; O4 on C5 axial; C10 on C9 equatorial; C11 on C12 equatorial; B13 on C12 axial; hydrogen bond N6-H···O14 2.26 Å | 8.91 |
| 5 | O1-C2-C3-O4 6°; C2-C3-O4-C5 -80°; C3-O4-C5-N6 -69°; C11-C12-B13-O14 -126°; C12-B13-O14-H33 177°; O4 on C5 axial; C10 on C9 equatorial; C11 on C12 equatorial; B13 on C12 axial | 8.95 |

CSC(=O)/C=C\[C@@H](O)C1CC1:

| conformer | shape | relative energy (kcal/mol) |
| --- | --- | --- |
| 1 | C1-S2-C3-O4 0°; S2-C3-C5-C6 167°; C5-C6-C7-O8 69°; C6-C7-O8-H18 -71°; C6-C7-C9-C10 -156°; hydrogen bond O8-H···O4 1.97 Å | 0.00 |
| 2 | C1-S2-C3-O4 0°; S2-C3-C5-C6 -170°; C5-C6-C7-O8 141°; C6-C7-O8-H18 166°; C6-C7-C9-C10 162° | 0.68 |
| 3 | C1-S2-C3-O4 1°; S2-C3-C5-C6 177°; C5-C6-C7-O8 -44°; C6-C7-O8-H18 63°; C6-C7-C9-C10 84°; hydrogen bond O8-H···O4 1.83 Å | 0.80 |
| 4 | C1-S2-C3-O4 0°; S2-C3-C5-C6 -172°; C5-C6-C7-O8 155°; C6-C7-O8-H18 -165°; C6-C7-C9-C10 -148° | 1.69 |